**Calculated geometry (isolated molecules, Å, at the energy minimum)**

NS(=O)(=O)[C@@H]1C[C@@]2(F)CCCC[C@H]2N1, C8H15FN2O2S

Rotational constants (GHz): 1.400, 0.400, 0.373

29
NS(=O)(=O)[C@@H]1C[C@@]2(F)CCCC[C@H]2N1 C8H15FN2O2S
N -1.00 2.59 2.28
S -1.40 1.09 2.78
O -0.56 0.77 3.90
O -2.82 1.04 2.88
C -0.97 -0.03 1.44
C 0.54 -0.10 1.15
C 0.70 0.50 -0.24
F 0.81 1.90 -0.07
C 1.90 0.06 -1.04
C 1.76 -1.36 -1.58
C 0.46 -1.51 -2.36
C -0.72 -1.20 -1.45
C -0.65 0.23 -0.89
N -1.58 0.47 0.21
H -1.45 2.79 1.40
H 0.00 2.71 2.21
H -1.36 -0.99 1.78
H 0.87 -1.14 1.16
H 1.14 0.44 1.88
H 2.00 0.76 -1.88
H 2.80 0.17 -0.42
H 1.78 -2.08 -0.76
H 2.62 -1.59 -2.21
H 0.46 -0.83 -3.21
H 0.37 -2.52 -2.75
H -0.73 -1.91 -0.61
H -1.67 -1.32 -1.98
H -0.82 0.95 -1.69
H -2.50 0.09 0.06

NS(=O)(=O)[C@@H]1C[C@]2(F)CCCC[C@@H]2N1, C8H15FN2O2S

Rotational constants (GHz): 1.159, 0.434, 0.398

29
NS(=O)(=O)[C@@H]1C[C@]2(F)CCCC[C@@H]2N1 C8H15FN2O2S
N -1.32 -3.65 -0.34
S -1.09 -2.51 0.82
O -0.76 -3.21 2.02
O -2.15 -1.56 0.80
C 0.40 -1.70 0.23
C 0.75 -0.50 1.12
C 1.30 0.49 0.11
F 2.59 0.04 -0.22
C 1.42 1.93 0.55
C 0.07 2.64 0.62
C -0.67 2.49 -0.70
C -0.90 1.02 -1.03
C 0.42 0.26 -1.12
N 0.19 -1.20 -1.13
H -2.00 -3.35 -1.03
H -1.56 -4.53 0.09
H 1.16 -2.48 0.27
H 1.48 -0.75 1.88
H -0.14 -0.10 1.59
H 1.94 1.97 1.51
H 2.06 2.44 -0.18
H -0.54 2.21 1.42
H 0.23 3.69 0.86
H -1.63 3.01 -0.66
H -0.09 2.97 -1.50
H -1.52 0.56 -0.25
H -1.43 0.89 -1.97
H 0.96 0.55 -2.01
H 0.84 -1.66 -1.75

NS(=O)(=O)[C@@H]1C[C@]2(F)CCCC[C@H]2N1, C8H15FN2O2S

Rotational constants (GHz): 1.427, 0.383, 0.363

29
NS(=O)(=O)[C@@H]1C[C@]2(F)CCCC[C@H]2N1 C8H15FN2O2S
N 3.34 -1.54 -1.67
S 2.63 -0.07 -1.65
O 2.94 0.63 -0.43
O 2.90 0.53 -2.91
C 0.90 -0.51 -1.58
C 0.03 0.77 -1.52
C -0.90 0.47 -0.36
F -1.90 -0.39 -0.87
C -1.59 1.58 0.38
C -2.38 0.99 1.55
C -1.51 0.12 2.45
C -0.81 -1.00 1.68
C -0.02 -0.37 0.56
N 0.68 -1.29 -0.35
H 3.57 -1.87 -0.74
H 4.14 -1.53 -2.29
H 0.72 -1.11 -2.47
H -0.51 0.95 -2.44
H 0.64 1.64 -1.29
H -0.83 2.27 0.75
H -2.25 2.13 -0.30
H -2.83 1.80 2.13
H -3.20 0.39 1.15
H -0.75 0.74 2.94
H -2.12 -0.31 3.25
H -0.15 -1.57 2.33
H -1.55 -1.69 1.27
H 0.73 0.30 0.98
H 0.07 -2.06 -0.57

C=Cc1ccc(/C=N/O/C(C)=N/O)c(C(F)(F)F)c1C=O, C13H11F3N2O3

Rotational constants (GHz): 0.515, 0.154, 0.122

32
C=Cc1ccc(/C=N/O/C(C)=N/O)c(C(F)(F)F)c1C=O C13H11F3N2O3
C 3.09 -0.18 4.16
C 3.30 0.34 2.95
C 2.29 0.33 1.88
C 1.35 -0.71 1.81
C 0.36 -0.73 0.87
C 0.26 0.28 -0.09
C -0.83 0.23 -1.08
N -1.47 -0.87 -1.21
O -2.45 -0.71 -2.20
C -3.44 -1.65 -2.14
C -4.29 -1.67 -3.36
N -3.56 -2.37 -1.10
O -4.65 -3.25 -1.29
C 1.20 1.32 -0.06
C 1.13 2.37 -1.15
F 2.20 3.17 -1.17
F 0.05 3.16 -1.01
F 1.05 1.82 -2.36
C 2.20 1.36 0.92
C 3.14 2.53 1.04
O 4.34 2.41 1.09
H 3.87 -0.15 4.91
H 2.15 -0.62 4.44
H 4.25 0.81 2.72
H 1.43 -1.52 2.53
H -0.37 -1.53 0.84
H -1.11 1.10 -1.66
H -5.33 -1.53 -3.08
H -3.97 -0.89 -4.04
H -4.21 -2.64 -3.84
H -4.65 -3.74 -0.46
H 2.67 3.52 1.13

C=Cc1ccc(/C=N\O/C(C)=N/O)c(C(F)(F)F)c1C=O, C13H11F3N2O3

Rotational constants (GHz): 0.444, 0.185, 0.141

32
C=Cc1ccc(/C=N\O/C(C)=N/O)c(C(F)(F)F)c1C=O C13H11F3N2O3
C -0.80 2.00 4.15
C -1.56 1.08 3.55
C -1.17 0.42 2.29
C 0.18 0.15 2.06
C 0.60 -0.48 0.91
C -0.31 -0.89 -0.07
C 0.21 -1.65 -1.22
N 1.21 -1.36 -1.97
O 1.74 -0.10 -1.64
C 2.87 0.15 -2.38
C 2.94 -0.30 -3.79
N 3.72 0.83 -1.72
O 4.82 1.17 -2.53
C -1.67 -0.64 0.15
C -2.70 -1.01 -0.89
F -3.58 -0.02 -1.08
F -2.17 -1.28 -2.08
F -3.41 -2.09 -0.52
C -2.11 0.00 1.33
C -3.57 0.22 1.57
O -4.01 1.14 2.22
H -1.12 2.45 5.08
H 0.13 2.35 3.72
H -2.52 0.82 3.98
H 0.90 0.43 2.81
H 1.65 -0.67 0.75
H -0.24 -2.60 -1.48
H 1.96 -0.21 -4.25
H 3.67 0.29 -4.32
H 3.22 -1.35 -3.83
H 5.35 1.69 -1.92
H -4.25 -0.54 1.15

NC[C@@H]1[C@@H]2O[C@H](O)C[C@@H]2[C@@H]1Sc1cc(CCO)c(C=O)cn1, C15H20N2O4S

Rotational constants (GHz): 0.624, 0.115, 0.105

42
NC[C@@H]1[C@@H]2O[C@H](O)C[C@@H]2[C@@H]1Sc1cc(CCO)c(C=O)cn1 C15H20N2O4S
N -2.98 0.56 -2.67
C -1.94 -0.02 -1.83
C -0.55 0.03 -2.45
C -0.34 -0.92 -3.67
O -1.47 -1.63 -4.11
C -1.30 -3.02 -3.82
O -2.53 -3.62 -3.65
C -0.38 -3.05 -2.59
C 0.54 -1.86 -2.80
C 0.58 -0.75 -1.72
S 0.38 -1.33 -0.03
C 0.56 0.16 0.86
C 0.49 0.09 2.26
C 0.62 1.23 3.02
C 0.57 1.15 4.52
C 1.96 1.12 5.14
O 2.58 -0.09 4.70
C 0.83 2.44 2.32
C 1.00 3.77 2.94
O 1.06 4.00 4.13
C 0.87 2.40 0.93
N 0.74 1.30 0.19
H -2.79 1.53 -2.85
H -2.99 0.08 -3.56
H -2.22 -1.04 -1.59
H -1.91 0.52 -0.88
H -0.28 1.06 -2.64
H 0.16 -0.45 -4.51
H -0.84 -3.52 -4.68
H -3.00 -3.15 -2.95
H 0.14 -4.00 -2.51
H -1.01 -2.94 -1.70
H 1.51 -2.15 -3.20
H 1.52 -0.20 -1.76
H 0.34 -0.87 2.74
H 0.03 2.00 4.93
H 0.05 0.23 4.80
H 2.53 1.99 4.83
H 1.86 1.13 6.23
H 3.48 -0.10 5.03
H 1.09 4.59 2.20
H 1.02 3.32 0.38